# Conformers, computed (isolated molecules, atoms numbered as in the SMILES, hydrogens last, ±0.1 kcal/mol)

## NC[C@@H]1C[N@@]1[C@H]1CO1

| conformer | shape | relative energy (kcal/mol) |
| --- | --- | --- |
| 1 | H9-N1-C2-C3 -65°; N1-C2-C3-C4 144°; C4-N5-C6-C7 -170° | 0.00 |
| 2 | H9-N1-C2-C3 58°; N1-C2-C3-C4 28°; C4-N5-C6-C7 -172° | 0.16 |
| 3 | H9-N1-C2-C3 62°; N1-C2-C3-C4 142°; C4-N5-C6-C7 -169° | 0.39 |
| 4 | H9-N1-C2-C3 62°; N1-C2-C3-C4 143°; C4-N5-C6-C7 62° | 1.22 |
| 5 | H9-N1-C2-C3 178°; N1-C2-C3-C4 28°; C4-N5-C6-C7 58° | 1.28 |

## NC[C@@H]1C[N@]1[C@@H]1CO1

| conformer | shape | relative energy (kcal/mol) |
| --- | --- | --- |
| 1 | H9-N1-C2-C3 173°; N1-C2-C3-C4 153°; C4-N5-C6-C7 57° | 0.00 |
| 2 | H9-N1-C2-C3 -176°; N1-C2-C3-C4 -94°; C4-N5-C6-C7 60° | 0.21 |
| 3 | H9-N1-C2-C3 57°; N1-C2-C3-C4 -92°; C4-N5-C6-C7 59° | 0.23 |
| 4 | H9-N1-C2-C3 -169°; N1-C2-C3-C4 -7°; C4-N5-C6-C7 57°; hydrogen bond N1-H···O8 2.08 Å | 1.23 |
| 5 | H9-N1-C2-C3 -56°; N1-C2-C3-C4 147°; C4-N5-C6-C7 176° | 3.40 |

## NC(=O)C[C@@]1(B(O)O)SCN[C@@]1(O)Br

| conformer | shape | relative energy (kcal/mol) |
| --- | --- | --- |
| 1 | H15-N1-C2-O3 3°; N1-C2-C4-C5 -176°; C2-C4-C5-B6 66°; C4-C5-B6-O7 43°; C5-B6-O7-H19 178°; hydrogen bond O8-H···O13 1.99 Å; hydrogen bond O13-H···O3 1.71 Å | 0.00 |
| 2 | H15-N1-C2-O3 9°; N1-C2-C4-C5 104°; C2-C4-C5-B6 62°; C4-C5-B6-O7 -2°; C5-B6-O7-H19 -20°; hydrogen bond O7-H···O3 1.72 Å; hydrogen bond N11-H···O8 2.09 Å | 0.01 |
| 3 | H15-N1-C2-O3 -152°; N1-C2-C4-C5 72°; C2-C4-C5-B6 67°; C4-C5-B6-O7 24°; C5-B6-O7-H19 175°; hydrogen bond O8-H···N11 2.11 Å | 1.96 |

## CON1CCC(OC(C)=O)CC1

| conformer | shape | relative energy (kcal/mol) |
| --- | --- | --- |
| 1 | C1-O2-N3-C4 120°; C5-C6-O7-C8 81°; C6-O7-C8-C9 -179°; O2 on N3 equatorial; O7 on C6 equatorial | 0.00 |
| 2 | C1-O2-N3-C4 -120°; C5-C6-O7-C8 81°; C6-O7-C8-C9 -179°; O2 on N3 axial; O7 on C6 equatorial | 0.86 |
| 3 | C1-O2-N3-C4 120°; C5-C6-O7-C8 158°; C6-O7-C8-C9 -180°; O2 on N3 axial; O7 on C6 axial | 0.93 |
| 4 | C1-O2-N3-C4 114°; C5-C6-O7-C8 81°; C6-O7-C8-C9 178°; O2 on N3 axial; O7 on C6 axial | 1.01 |
| 5 | C1-O2-N3-C4 122°; C5-C6-O7-C8 -64°; C6-O7-C8-C9 180°; O2 on N3 equatorial; O7 on C6 equatorial | 3.03 |

## NCc1nnc[nH]1

| conformer | shape | relative energy (kcal/mol) |
| --- | --- | --- |
| 1 | H8-N1-C2-C3 -76°; N1-C2-C3-N4 150° | 0.00 |
| 2 | H8-N1-C2-C3 56°; N1-C2-C3-N4 0° | 1.99 |

## CC(=O)OCSSCc1ccc(C#N)cc1

| conformer | shape | relative energy (kcal/mol) |
| --- | --- | --- |
| 1 | C1-C2-O4-C5 172°; C2-O4-C5-S6 -102°; O4-C5-S6-S7 52°; C5-S6-S7-C8 78°; S6-S7-C8-C9 -175° | 0.00 |
| 2 | C1-C2-O4-C5 -178°; C2-O4-C5-S6 76°; O4-C5-S6-S7 81°; C5-S6-S7-C8 91°; S6-S7-C8-C9 -62° | 0.30 |
| 3 | C1-C2-O4-C5 -179°; C2-O4-C5-S6 79°; O4-C5-S6-S7 71°; C5-S6-S7-C8 -87°; S6-S7-C8-C9 -63° | 0.56 |
| 4 | C1-C2-O4-C5 -173°; C2-O4-C5-S6 101°; O4-C5-S6-S7 -50°; C5-S6-S7-C8 -78°; S6-S7-C8-C9 -56° | 0.82 |